Conformers of CSc1nc(OCS(N)(=O)=O)nnc1Cl (calculated, isolated molecules, atoms numbered as in the SMILES, hydrogens last, ±0.4 kJ/mol)

conformer	shape	relative energy (kJ/mol)
1	C1-S2-C3-N4 -1°; N4-C5-O6-C7 179°; C5-O6-C7-S8 -71°; O6-C7-S8-N9 106°; C7-S8-N9-H21 -52°; hydrogen bond N9-H···N12 2.23 Å	0.00
2	C1-S2-C3-N4 1°; N4-C5-O6-C7 -179°; C5-O6-C7-S8 70°; O6-C7-S8-N9 -114°; C7-S8-N9-H21 -150°	2.74
3	C1-S2-C3-N4 0°; N4-C5-O6-C7 -179°; C5-O6-C7-S8 176°; O6-C7-S8-N9 61°; C7-S8-N9-H21 -110°	7.34
4	C1-S2-C3-N4 0°; N4-C5-O6-C7 -180°; C5-O6-C7-S8 180°; O6-C7-S8-N9 180°; C7-S8-N9-H21 116°	11.58